**Geometry, calculated (gas phase, Å, at the energy minimum)**

N[C@H](Br)CO, C2H6BrNO

11
C2H6BrNO
H 0.51 1.71 -0.93
N 0.89 1.36 -0.06
H -1.39 0.20 -0.71
C -0.97 -0.15 0.24
H -1.35 0.48 1.04
H 1.01 -0.35 1.09
O -1.37 -1.46 0.54
C 0.53 0.03 0.19
H -0.99 -2.04 -0.13
H 1.89 1.51 -0.04
Br 1.22 -1.28 -1.22

Rotational constants (GHz): 4.004, 2.364, 1.565

C#Cc1ncc(C=C)c(N(C)S(=O)(=O)c2ccccc2C(F)F)n1, C16H13F2N3O2S

37
C16H13F2N3O2S
C 2.21 -0.93 4.11
F -3.69 -0.80 -1.20
H -2.11 -2.33 0.19
F -4.77 1.07 -1.49
H 3.66 -0.47 -4.45
C -0.22 1.86 -0.37
C 1.47 -1.25 3.05
N -0.44 -1.26 0.82
C 3.37 -0.56 -3.44
C 0.96 -1.06 0.59
C 2.64 -0.79 -0.91
C -2.37 2.03 -2.11
C -1.38 1.12 -0.11
C 1.86 -1.03 1.66
C -0.13 2.66 -1.50
O -2.60 -0.39 1.64
C -2.48 1.21 -0.98
H -1.14 3.35 -3.25
H 0.49 -1.69 3.20
H 0.60 1.81 0.34
C -1.20 2.73 -2.37
N 3.60 -0.71 0.02
O -0.48 0.74 2.28
H -4.11 0.46 0.28
C -1.11 -2.11 -0.17
C 3.04 -0.67 -2.28
H 0.77 3.22 -1.68
C -3.79 0.49 -0.76
H 3.98 -0.85 2.03
H 3.17 -0.44 4.03
N 1.34 -0.96 -0.68
H 1.86 -1.14 5.11
H -0.54 -3.03 -0.25
H -1.16 -1.64 -1.15
S -1.29 0.07 1.31
C 3.20 -0.85 1.28
H -3.21 2.11 -2.77

Rotational constants (GHz): 0.341, 0.190, 0.149

COc1ccc(/C(=C/C(C)C)C2CC2)cc1, C15H20O

36
C15H20O
C -1.94 -2.05 -1.31
C -2.44 -0.91 1.79
C -2.14 -1.29 3.24
C 0.51 1.78 -0.18
H -0.16 -2.73 -2.46
H -1.25 -1.91 3.31
C 2.76 2.02 -1.01
H -4.57 -0.64 2.14
H -0.41 2.23 0.16
C -1.30 -0.13 1.22
H 3.77 0.18 -1.47
H -1.08 0.80 1.73
O 3.74 2.90 -1.36
C 1.57 2.59 -0.55
C -0.69 -1.80 -0.51
C 2.87 0.64 -1.11
H 1.89 -1.24 -0.81
C 4.95 2.36 -1.84
H -3.62 0.84 2.27
H -0.46 -0.94 -2.53
H 5.42 1.71 -1.10
H -3.97 0.17 0.68
H -1.98 -0.39 3.84
H 1.49 3.67 -0.51
C -0.51 -0.49 0.19
H 4.78 1.79 -2.76
H -2.58 -1.82 1.21
H -2.65 -1.24 -1.37
C 1.79 -0.16 -0.73
C 0.61 0.38 -0.24
C -3.73 -0.09 1.71
H -0.30 -2.67 0.01
H 5.59 3.20 -2.05
H -2.98 -1.84 3.68
H -2.37 -3.04 -1.29
C -0.62 -1.87 -2.01

Rotational constants (GHz): 1.037, 0.249, 0.221

COCC[C@H](N=O)c1ccco1, C8H11NO3

23
C8H11NO3
C -0.99 -2.76 -1.24
O 0.72 2.06 -0.03
H -1.95 -2.85 -1.75
C 2.17 0.38 0.20
H -0.24 -2.41 -1.95
O -1.16 1.72 2.90
H 2.60 -0.55 0.52
H -2.46 -0.63 -0.99
H -0.76 -0.20 -1.25
C -1.51 0.28 0.71
O -1.08 -1.90 -0.13
H 3.71 1.35 -1.13
C 0.94 0.85 0.55
C 2.75 1.37 -0.65
C -1.47 -0.60 -0.52
H -2.25 -0.10 1.41
H -1.80 1.29 0.43
N -0.13 1.13 2.68
H 1.80 3.30 -1.28
C 1.82 2.36 -0.76
H -0.69 -3.74 -0.86
H 0.15 -0.68 1.73
C -0.15 0.32 1.40

Rotational constants (GHz): 1.073, 0.765, 0.523

C#C[C@]1(OC(F)(F)F)CC[C@H]([C@H](O)[C@@H]2C[C@@H]3CNCC[C@@H]32)C1, C16H22F3NO2

44
C16H22F3NO2
C -2.06 2.47 -0.65
N -2.82 4.30 0.69
C 0.32 -5.48 -0.87
H 1.46 -3.11 1.42
C -1.03 0.70 0.02
C -2.05 3.99 -0.51
H -1.64 -0.14 -0.34
H -0.07 -1.79 -1.69
C -1.96 1.74 0.71
H -1.10 2.18 2.67
H -1.01 4.35 -0.46
H 0.10 2.30 -0.95
O 2.25 -2.70 -1.82
C 0.34 -1.94 -0.70
C -0.80 1.71 -1.12
H -2.88 3.74 2.69
H -2.89 1.35 1.12
C -1.28 2.67 1.71
H -0.30 2.96 1.33
H -1.48 4.73 2.30
C -2.13 3.93 1.93
H 3.06 -3.34 0.69
H -0.88 -0.18 2.38
H 0.77 0.98 1.14
H -0.47 -2.25 -0.03
C 1.06 -0.71 -0.12
F 4.04 -2.93 -3.00
H -2.95 2.15 -1.19
F 3.75 -4.31 -1.37
H -0.10 -6.45 -0.93
H 3.21 -0.98 0.14
H 1.40 -0.07 -0.94
H 2.32 -0.89 1.66
C 1.39 -3.04 -0.69
C 2.13 -2.79 0.62
O -0.25 -0.68 1.85
F 2.54 -4.47 -3.14
H -2.52 4.47 -1.37
C 3.12 -3.60 -2.31
C 0.16 0.14 0.76
H -3.06 5.28 0.71
C 2.29 -1.27 0.64
H -0.78 1.33 -2.14
C 0.82 -4.38 -0.82

Rotational constants (GHz): 0.721, 0.111, 0.107

C#C[C@]1(OC(F)(F)F)CC[C@H]([C@@H](O)[C@@H]2C[C@H]3CNCC[C@H]32)C1, C16H22F3NO2

44
C16H22F3NO2
H 3.66 -3.86 0.32
H 4.61 -0.97 -1.68
F -5.60 -0.18 -0.60
C 0.44 1.15 0.18
O 0.33 2.28 1.04
C -5.00 3.17 -1.05
C -1.78 0.14 1.07
H 3.41 -3.07 -1.23
H 1.31 -1.05 -1.17
C 3.48 -2.90 -0.15
H -0.79 -0.27 -0.81
C 3.17 -0.05 -0.40
H -1.67 1.63 -1.96
H 4.73 -1.88 1.08
H 2.29 -2.18 1.46
C 1.36 0.10 0.77
H 1.34 -2.96 0.21
C -0.94 0.59 -0.16
H -1.63 2.61 -0.49
C 1.89 -0.93 -0.26
C -4.50 -0.79 -1.04
H -3.97 0.33 1.35
C 4.49 -0.76 -0.61
H 0.88 1.55 -0.73
C -3.12 0.88 0.96
F -4.80 -1.49 -2.12
H 0.19 1.97 1.94
H 5.32 -0.12 -0.32
H -5.68 3.95 -1.25
C -3.25 1.22 -0.52
H 3.03 0.69 -1.19
C 2.18 -2.29 0.37
H -1.29 0.38 2.02
C -1.82 1.61 -0.88
C -4.22 2.27 -0.82
H 0.88 -0.34 1.65
F -4.14 -1.67 -0.09
N 4.63 -2.04 0.08
O -3.50 0.05 -1.35
H 2.96 1.66 1.07
H -3.07 1.84 1.49
C 2.81 0.59 0.96
H 3.30 0.08 1.79
H -1.93 -0.94 1.06

Rotational constants (GHz): 0.566, 0.129, 0.114